**Bond dissociation enthalpies of CC(=O)Cc1nnno1, calculated (isolated molecules, 298.15 K, some bonds left out, machine-learned potential, ±2 kJ/mol)**

{"bond": "C-C", "radicals_formed": "C[C]=O (acetyl radical) + [CH2]c1nnno1", "bond_dissociation_enthalpy_kj_per_mol": 306.5}
{"bond": "C-C", "radicals_formed": "[CH3] (methyl radical) + O=[C]Cc1nnno1", "bond_dissociation_enthalpy_kj_per_mol": 359.6}
{"bond": "C-H", "radicals_formed": "CC(=O)[CH]c1nnno1 + [H] (hydrogen atom)", "bond_dissociation_enthalpy_kj_per_mol": 374.5}
{"bond": "C-H", "radicals_formed": "[CH2]C(=O)Cc1nnno1 + [H] (hydrogen atom)", "bond_dissociation_enthalpy_kj_per_mol": 400.9}